**Electron affinities of radicals, calculated (gas phase, 298.15 K, from a machine-learned potential, ±0.5 kcal/mol)**

radical	anion	electron affinity (kcal/mol)
N#CC1=CC(F)=N[N]1	N#Cc1cc(F)n[n-]1	91.6